**Calculated geometry (isolated molecules, Å, at the energy minimum)**

CC(=O)C[C@@H](C#N)c1ccc(C)cc1, C12H13NO:

27
C12H13NO
H -1.43 1.93 -0.10
H 0.63 -4.44 -0.69
H -0.54 3.41 0.19
H -0.95 -4.45 0.11
C 1.22 -1.91 -0.15
H 0.52 -4.66 1.06
C 0.44 1.64 0.98
H -1.60 -2.52 1.60
H -1.43 -0.10 1.98
C 0.09 -4.13 0.21
H 1.47 1.96 0.84
C 0.01 2.05 2.32
H -1.44 3.29 -2.43
C 1.32 -0.54 0.06
H 2.13 0.02 -0.39
C -0.78 -1.97 1.16
C 0.17 -2.64 0.40
H 1.97 -2.41 -0.74
C 0.36 0.13 0.82
C 0.20 2.32 -1.45
O 1.39 2.19 -1.60
C -0.74 2.47 -2.61
C -0.43 2.36 -0.07
H -0.19 2.64 -3.53
N -0.37 2.39 3.36
H -1.34 1.56 -2.70
C -0.69 -0.60 1.37

Rotational constants (GHz): 0.912, 0.481, 0.364

NS(=O)(=O)[C@@H]1Cc2[nH]ncc2[C@H](Sc2nc[nH]n2)S1, C8H10N6O2S3:

29
C8H10N6O2S3
S 1.87 1.44 0.09
C -1.25 1.35 -1.60
S 1.45 -1.52 -0.57
H -0.93 -1.02 -3.46
H -3.26 -0.94 -2.38
N -2.49 0.81 -1.43
N -2.21 -0.04 2.50
C 1.39 -0.58 1.99
S -0.71 2.78 -0.76
O 0.03 -1.58 -0.54
H -1.02 -1.55 3.16
H 2.88 -1.00 -2.20
H 1.42 -1.65 2.17
N -1.29 -0.30 -2.86
H 3.09 -0.44 0.67
O 2.24 -2.68 -0.28
H 1.41 -0.13 -2.30
H 2.00 -0.09 2.75
N 1.88 -1.00 -2.05
C -0.54 1.04 1.42
C -2.47 -0.23 -2.23
H 0.45 2.92 1.23
C 2.01 -0.28 0.63
N -1.04 -0.68 2.66
N -0.49 0.71 -2.47
C -0.01 -0.07 2.03
C 0.22 2.04 0.63
C -1.92 1.01 1.75
H -2.69 1.68 1.43

Rotational constants (GHz): 0.391, 0.343, 0.280

CCNNc1ccccc1, C8H12N2:

22
C8H12N2
C 1.48 -1.95 1.17
H 2.30 1.74 0.43
H 3.56 0.53 2.16
C 0.76 -1.27 0.19
H -3.35 -0.67 -1.05
H -4.08 0.85 -0.52
N 0.41 0.77 -1.11
H 0.43 1.77 -0.93
C -1.93 0.89 -0.64
C 2.49 -1.32 1.89
C -3.28 0.41 -1.12
H 1.24 -2.99 1.37
H 3.04 -1.85 2.65
H -1.75 0.58 0.40
H -0.02 -1.76 -0.37
H -1.88 1.99 -0.66
C 2.78 0.01 1.61
C 1.06 0.06 -0.08
H -3.45 0.70 -2.15
C 2.07 0.70 0.64
N -0.87 0.30 -1.45
H -1.02 0.51 -2.43

Rotational constants (GHz): 3.247, 0.702, 0.633